Enthalpies of isomers (calculated, isolated molecules, 298.15 K)

C10H26N5OP (±0.3 kcal/mol)

isomer,enthalpy above the lowest of these (kcal/mol)
CO[C@@H]1C[C@H](NN)CC[C@](N)(CNP(C)C)N1,2.0
CO[C@@H]1C[C@@H](NN)CC[C@](N)(CNP(C)C)N1,1.7
CO[C@@H]1C[C@@H](NN)CC[C@@](N)(CNP(C)C)N1,3.2
CO[C@@H]1C[C@H](NN)CC[C@@](N)(CNP(C)C)N1,0.0

C4H5NO2 (±0.3 kcal/mol)

isomer,enthalpy above the lowest of these (kcal/mol)
C[C@@](O)(C#N)C=O,0.0
CC#CCON=O,83.7
Cc1cc(O)no1,11.8

C5H6F2N2O (±0.5 kcal/mol)

isomer,enthalpy above the lowest of these (kcal/mol)
FC(F)OCc1cc[nH]n1,23.1
OCc1cc(C(F)F)[nH]n1,26.9
N#CCC(=O)NCC(F)F,4.3
N#C[C@@H](CC(F)F)C(N)=O,0.0
N#CCC[C@@H](N=O)C(F)F,67.8
FC(F)CCc1nnco1,24.1
N#CC[C@@H](CC(F)F)N=O,65.7
CC#CNC(=O)NC(F)F,30.6
OCc1cc(C(F)F)n[nH]1,24.7
N#C[C@@H](CC(N)=O)C(F)F,0.7
NCc1cc(C(F)F)on1,47.7
OCc1ccnn1C(F)F,27.9

C6H15NO2S (±0.2 kcal/mol)

isomer,enthalpy above the lowest of these (kcal/mol)
C[S@@](=O)[C@@H](CN)CCCO,0.0
C[S@@](=O)[C@H](CN)CCCO,1.4

C7H9F3O2 (±0.5 kcal/mol)

isomer,enthalpy above the lowest of these (kcal/mol)
C#CCCOCOCC(F)(F)F,57.2
C=C[C@@H](CC=O)COC(F)(F)F,20.0
O=CC[C@@H](C[C@@H]1CO1)C(F)(F)F,28.8
CC(=O)[C@@H]1C[C@@H](C(F)(F)F)CO1,4.7
CC(=O)[C@@H](CC=O)CC(F)(F)F,0.0
O=C[C@@H]1CCC[C@H](C(F)(F)F)O1,8.8
C=C(C)C[C@@H](C=O)OC(F)(F)F,18.8
O=C[C@@H](CC1CC1)OC(F)(F)F,28.0

C10H7N3O2 (±0.7 kcal/mol)

isomer,enthalpy above the lowest of these (kcal/mol)
O=C(Oc1cccnn1)c1ccccn1,40.7
CC(=O)Oc1nc2ccc(C#N)cc2[nH]1,0.0
O=C(Oc1ccccc1)c1cncnn1,44.8
O=[N+]([O-])c1ccnc(-c2ccccc2)n1,75.5
CC(=O)Oc1ccc2nc(C#N)[nH]c2c1,8.5